## Conformers of CC(C)(C)/C=C/P, calculated (gas phase, atoms numbered as in the SMILES, hydrogens last, from a machine-learned potential, ±0.4 kJ/mol)

conformer	shape	energy above the lowest (kJ/mol)
1	C1-C2-C5-C6 -1°; C5-C6-P7-H19 -112°	0.00
2	C1-C2-C5-C6 -121°; C5-C6-P7-H19 -46°	7.71